**Bonds broken and formed, calculated (isolated molecules, 298.15 K, bond dissociation enthalpies in kcal/mol, from a machine-learned potential, ±0.5 kcal/mol)**

C=CCC=CCC#N + ammonia, N → N#CCC=CCN + ethylene, C=C
Broken: C-C in C=CCC=CCC#N 86.2, N-H in ammonia, N 107.2
Formed: C-N in N#CCC=CCN 71.6, C-H in ethylene, C=C 110.5
ΔH = 193.4 - 182.1 = 11.3 kcal/mol

C=CCC=CCC(N)=O + bromine, BrBr → C=CCBr + NC(=O)CC=CBr
Broken: C-C in C=CCC=CCC(N)=O 87.3, Br-Br in bromine, BrBr 46.0
Formed: C-Br in C=CCBr 56.1, C-Br in NC(=O)CC=CBr 81.6
ΔH = 133.3 - 137.7 = -4.4 kcal/mol